# Electron affinities of radicals, computed (gas phase, 298.15 K, ±1.9 kJ/mol)

radical: anion | electron affinity (kJ/mol)
CN(C)C1C[N]1: CN(C)C1C[N-]1 | 104.5
CSC=C[CH]C(=O)O: CSC=C[CH-]C(=O)O | 187.7
COCCSC(=O)[CH]SC: COCCSC(=O)[CH-]SC | 207.7
OCC([S])CC(F)(F)F: OCC([S-])CC(F)(F)F | 282.3
CSC=CCC([O])=O: CSC=CCC(=O)[O-] | 343.7